Calculated reaction energies (isolated molecules, 298.15 K, ±1.8 kJ/mol)

{"reaction": "BCCN + ClCl → BCC(N)Cl + Cl", "type": "chlorination of a saturated carbon", "reaction_enthalpy_kj_per_mol": -155.6}
{"reaction": "BCCN + ClCl → BC(Cl)CN + Cl", "type": "chlorination of a saturated carbon", "reaction_enthalpy_kj_per_mol": -128.4}
{"reaction": "BCCO + ClCl → BCC(O)Cl + Cl", "type": "chlorination of a saturated carbon", "reaction_enthalpy_kj_per_mol": -147.6}
{"reaction": "BCCO → BCC=O + [H][H]", "type": "loss of hydrogen from the alcohol", "reaction_enthalpy_kj_per_mol": 63.2}
{"reaction": "BCCOC + ClCl → BCC(Cl)OC + Cl", "type": "chlorination of a saturated carbon", "reaction_enthalpy_kj_per_mol": -147.8}
{"reaction": "BCCOC + C → BCC + COC", "type": "exchange of groups with methane", "reaction_enthalpy_kj_per_mol": 27.7}
{"reaction": "BCCc1ccccc1 + ClCl → BCCc1cccc(Cl)c1 + Cl", "type": "chlorination of the aromatic ring", "reaction_enthalpy_kj_per_mol": -124.2}
{"reaction": "BCCc1ccccc1 + ClCl → BCC(Cl)c1ccccc1 + Cl", "type": "chlorination of a saturated carbon", "reaction_enthalpy_kj_per_mol": -128.1}
{"reaction": "BCN(C)C + ClCl → BCN(C)CCl + Cl", "type": "chlorination of a saturated carbon", "reaction_enthalpy_kj_per_mol": -144.8}